**Electron affinities of radicals (calculated, gas phase, 298.15 K, ±0.6 kcal/mol)**

radical: anion | electron affinity (kcal/mol)
[CH2]C(=O)Nc1cccc(C(=O)OCOC(C)=O)c1: [CH2-]C(=O)Nc1cccc(C(=O)OCOC(C)=O)c1 | 49.0
[CH2]C(=O)Nc1cccc(C(=O)OCS)c1: [CH2-]C(=O)Nc1cccc(C(=O)OCS)c1 | 49.6
[CH2]C(=O)Nc1cccc(C(=O)OC[N+](=O)[O-])c1: [CH2-]C(=O)Nc1cccc(C(=O)OC[N+](=O)[O-])c1 | 51.9
[CH2]C(=O)OCOC(=O)c1cccc(Br)c1: [CH2-]C(=O)OCOC(=O)c1cccc(Br)c1 | 52.8
CC(=O)Nc1cccc(C(=O)O[CH]S(C)(=O)=O)c1: CC(=O)Nc1cccc(C(=O)O[CH-]S(C)(=O)=O)c1 | 54.0
[CH2]C(=O)OCOC(=O)c1cccc(C#N)c1: [CH2-]C(=O)OCOC(=O)c1cccc(C#N)c1 | 55.5
[CH2]C(=O)Nc1cccc(C(=O)OCS(C)(=O)=O)c1: [CH2-]C(=O)Nc1cccc(C(=O)OCS(C)(=O)=O)c1 | 55.5
[CH2]C(=O)OCOC(=O)c1cccc(NC(C)=O)c1: [CH2-]C(=O)OCOC(=O)c1cccc(NC(C)=O)c1 | 56.9
CC(=O)Nc1cccc(C(=O)OC[S])c1: CC(=O)Nc1cccc(C(=O)OC[S-])c1 | 60.5
[CH2]S(=O)(=O)COC(=O)c1cccc(NC(C)=O)c1: [CH2-]S(=O)(=O)COC(=O)c1cccc(NC(C)=O)c1 | 60.6
CC(=O)[N]c1cccc(C(=O)OCOC(C)=O)c1: CC(=O)[N-]c1cccc(C(=O)OCOC(C)=O)c1 | 68.7
CC(=O)[N]c1cccc(C(=O)OCS)c1: CC(=O)[N-]c1cccc(C(=O)OCS)c1 | 69.0
CC(=O)[N]c1cccc(C(=O)OC[N+](=O)[O-])c1: CC(=O)[N-]c1cccc(C(=O)OC[N+](=O)[O-])c1 | 72.4
CC(=O)[N]c1cccc(C(=O)OCS(C)(=O)=O)c1: CC(=O)[N-]c1cccc(C(=O)OCS(C)(=O)=O)c1 | 75.2